Computed deprotonation enthalpies (isolated molecules, 298.15 K, ±3 kJ/mol)

**O=C(O)CC(=O)OC[N+](=O)[O-]**

ion formed                      atom  deprotonation enthalpy (kJ/mol)
O=C(O)[CH-]C(=O)OC[N+](=O)[O-]  C     1354
O=C([O-])CC(=O)OC[N+](=O)[O-]   O     1372
O=C(O)CC(=O)O[CH-][N+](=O)[O-]  C     1432

**CN(CCC(=O)n1cc(CC(O)OC(F)(F)F)cn1)CB(O)O**

ion formed                                    atom  deprotonation enthalpy (kJ/mol)
CN(CCC(=O)n1cc(CC(O)OC(F)(F)F)cn1)CB([O-])O   O     1401
CN(C[CH-]C(=O)n1cc(CC(O)OC(F)(F)F)cn1)CB(O)O  C     1434